**Calculated interaction energies (isolated molecules, molecules kept rigid in the shapes that they have in contact, zero with the same shapes far apart, machine-learned potential, ±0.004 eV)**

C=C(C)/C=C/P and methanol, CO, C···H

distance (Å): interaction energy (eV)
- 2.02: -0.074
- 2.22: -0.160
- 2.42: -0.179
- 2.62: -0.169
- 2.82: -0.147
- 3.12: -0.111
- 3.42: -0.082
- 3.92: -0.049
- 4.42: -0.030
- 5.42: -0.013
- 6.42: -0.007
- 8.42: -0.002

cyanide, [C-]#N and methanol, CO, N···H

- 1.36: -0.403
- 1.56: -0.713
- 1.76: -0.780
- 1.96: -0.743
- 2.16: -0.669
- 2.46: -0.546
- 2.76: -0.439
- 3.26: -0.310
- 3.76: -0.228
- 4.76: -0.137
- 5.76: -0.091
- 7.76: -0.051

methyl formate, COC=O and glyoxal, O=CC=O, O···C

- 2.34: -0.102
- 2.54: -0.219
- 2.74: -0.245
- 2.94: -0.231
- 3.14: -0.201
- 3.44: -0.153
- 3.74: -0.113
- 4.24: -0.068
- 4.74: -0.042
- 5.74: -0.016
- 6.74: -0.008
- 8.74: -0.003

COCOCN and trimethylamine, CN(C)C, H···N

- 1.77: -0.107
- 1.97: -0.241
- 2.17: -0.271
- 2.37: -0.254
- 2.57: -0.220
- 2.87: -0.165
- 3.17: -0.118
- 3.67: -0.065
- 4.17: -0.036
- 5.17: -0.012
- 6.17: -0.004
- 8.17: 0.000

COC[C@@H](F)Cl and ethylene oxide, C1CO1, C···O

- 2.78: -0.097
- 2.98: -0.205
- 3.18: -0.230
- 3.38: -0.216
- 3.58: -0.189
- 3.88: -0.145
- 4.18: -0.107
- 4.68: -0.064
- 5.18: -0.038
- 6.18: -0.015
- 7.18: -0.007
- 9.18: -0.002

C=C[C@@H](O)F and phenol, Oc1ccccc1, O···H

- 1.57: -0.091
- 1.77: -0.260
- 1.97: -0.297
- 2.17: -0.278
- 2.37: -0.240
- 2.67: -0.180
- 2.97: -0.131
- 3.47: -0.077
- 3.97: -0.046
- 4.97: -0.019
- 5.97: -0.009
- 7.97: -0.003